# Conformers of O=C(O)c1ccc(CCl)[nH]1 (calculated, isolated molecules, atoms numbered as in the SMILES, hydrogens last, ±0.1 kcal/mol)

conformer,shape,energy above the lowest (kcal/mol)
1,O1-C2-O3-H11 0°; O1-C2-C4-C5 -180°; C6-C7-C8-Cl9 121°,0.00
2,O1-C2-O3-H11 0°; O1-C2-C4-C5 0°; C6-C7-C8-Cl9 124°,1.15
3,O1-C2-O3-H11 180°; O1-C2-C4-C5 180°; C6-C7-C8-Cl9 114°,4.49